**Tautomeric equilibria (calculated, gas phase, 298.15 K, from a machine-learned potential, ±2 kJ/mol)**

tautomer A,tautomer B,ΔH (A to B) (kJ/mol),ΔG (A to B) (kJ/mol),B at equilibrium (%)
CSC1C=C(O)N(SC)C1,CSC1CC(=O)N(SC)C1,-90.9,-92.6,>99
CSC1C=C(O)N([N+](=O)[O-])C1,CSC1CC(=O)N([N+](=O)[O-])C1,-53.0,-56.8,>99